Conformers, calculated (gas phase, atoms numbered as in the SMILES, hydrogens last, from a machine-learned potential, ±0.1 kcal/mol)

COC(=O)[C@H]1[C@H](O/C=N/O)[C@@H](SC)N[C@]23CCC[C@H]2CCC[C@@H]13:

| conformer | shape | relative energy (kcal/mol) |
| --- | --- | --- |
| 1 | C1-O2-C3-O4 -1°; O2-C3-C5-C6 -43°; C5-C6-O7-C8 134°; C6-O7-C8-N9 -8°; C8-N9-O10-H30 180° | 0.00 |
| 2 | C1-O2-C3-O4 6°; O2-C3-C5-C6 51°; C5-C6-O7-C8 159°; C6-O7-C8-N9 0°; C8-N9-O10-H30 179° | 0.24 |
| 3 | C1-O2-C3-O4 -2°; O2-C3-C5-C6 158°; C5-C6-O7-C8 -67°; C6-O7-C8-N9 4°; C8-N9-O10-H30 179° | 0.51 |
| 4 | C1-O2-C3-O4 -2°; O2-C3-C5-C6 141°; C5-C6-O7-C8 144°; C6-O7-C8-N9 -1°; C8-N9-O10-H30 -178° | 0.74 |
| 5 | C1-O2-C3-O4 -1°; O2-C3-C5-C6 -43°; C5-C6-O7-C8 144°; C6-O7-C8-N9 -2°; C8-N9-O10-H30 -175° | 1.80 |

NCC(=O)/C=C/CC(=O)O:

| conformer | shape | relative energy (kcal/mol) |
| --- | --- | --- |
| 1 | H11-N1-C2-C3 -52°; N1-C2-C3-O4 2°; C2-C3-C5-C6 1°; C5-C6-C7-C8 -131°; C6-C7-C8-O9 -9° | 0.00 |
| 2 | H11-N1-C2-C3 -57°; N1-C2-C3-O4 0°; C2-C3-C5-C6 177°; C5-C6-C7-C8 129°; C6-C7-C8-O9 9° | 0.55 |
| 3 | H11-N1-C2-C3 -142°; N1-C2-C3-O4 11°; C2-C3-C5-C6 1°; C5-C6-C7-C8 130°; C6-C7-C8-O9 10° | 0.75 |
| 4 | H11-N1-C2-C3 58°; N1-C2-C3-O4 1°; C2-C3-C5-C6 -178°; C5-C6-C7-C8 3°; C6-C7-C8-O9 12° | 1.06 |

CP(C)C[C@H](S)C(=O)O:

| conformer | shape | relative energy (kcal/mol) |
| --- | --- | --- |
| 1 | C1-P2-C4-C5 84°; P2-C4-C5-S6 -168°; C4-C5-S6-H19 177°; C4-C5-C7-O8 24°; C5-C7-O9-H20 -178° | 0.00 |
| 2 | C1-P2-C4-C5 81°; P2-C4-C5-S6 -176°; C4-C5-S6-H19 176°; C4-C5-C7-O8 -145°; C5-C7-O9-H20 178° | 0.31 |
| 3 | C1-P2-C4-C5 -81°; P2-C4-C5-S6 -166°; C4-C5-S6-H19 -60°; C4-C5-C7-O8 -123°; C5-C7-O9-H20 179° | 0.31 |
| 4 | C1-P2-C4-C5 -164°; P2-C4-C5-S6 -72°; C4-C5-S6-H19 174°; C4-C5-C7-O8 14°; C5-C7-O9-H20 -178° | 0.56 |
| 5 | C1-P2-C4-C5 -173°; P2-C4-C5-S6 -64°; C4-C5-S6-H19 -60°; C4-C5-C7-O8 39°; C5-C7-O9-H20 -177° | 0.72 |

CN[C@H](C[C@H](O)N[C@H]1NCC[C@H]1[C@H](C)Br)c1ccc(C(C)=O)nc1:

| conformer | shape | relative energy (kcal/mol) |
| --- | --- | --- |
| 1 | C1-N2-C3-C4 -175°; N2-C3-C4-C5 52°; C3-C4-C5-O6 -177°; C4-C5-O6-H33 -73°; C4-C5-N7-C8 -144° | 0.00 |
| 2 | C1-N2-C3-C4 -177°; N2-C3-C4-C5 177°; C3-C4-C5-O6 -61°; C4-C5-O6-H33 -167°; C4-C5-N7-C8 -76° | 0.67 |
| 3 | C1-N2-C3-C4 71°; N2-C3-C4-C5 63°; C3-C4-C5-O6 -66°; C4-C5-O6-H33 45°; C4-C5-N7-C8 -175°; hydrogen bond O6-H···N2 1.93 Å | 1.90 |
| 4 | C1-N2-C3-C4 65°; N2-C3-C4-C5 50°; C3-C4-C5-O6 20°; C4-C5-O6-H33 -54°; C4-C5-N7-C8 -94°; hydrogen bond O6-H···N2 1.98 Å | 2.03 |
| 5 | C1-N2-C3-C4 -177°; N2-C3-C4-C5 57°; C3-C4-C5-O6 51°; C4-C5-O6-H33 -71°; C4-C5-N7-C8 -171°; hydrogen bond N7-H···N2 2.21 Å | 2.77 |

CN[C@H](C[C@H](O)N[C@@H]1NCC[C@H]1[C@@H](C)Br)c1ccc(C(C)=O)nc1:

| conformer | shape | relative energy (kcal/mol) |
| --- | --- | --- |
| 1 | C1-N2-C3-C4 -177°; N2-C3-C4-C5 68°; C3-C4-C5-O6 57°; C4-C5-O6-H33 -168°; C4-C5-N7-C8 -78°; hydrogen bond N7-H···N2 2.17 Å | 0.00 |
| 2 | C1-N2-C3-C4 -172°; N2-C3-C4-C5 66°; C3-C4-C5-O6 -64°; C4-C5-O6-H33 38°; C4-C5-N7-C8 -171°; hydrogen bond O6-H···N2 1.90 Å; hydrogen bond N9-H···O6 2.18 Å | 2.39 |
| 3 | C1-N2-C3-C4 -74°; N2-C3-C4-C5 -68°; C3-C4-C5-O6 -173°; C4-C5-O6-H33 -75°; C4-C5-N7-C8 -157°; hydrogen bond N7-H···N2 2.07 Å | 3.14 |
| 4 | C1-N2-C3-C4 -71°; N2-C3-C4-C5 172°; C3-C4-C5-O6 -161°; C4-C5-O6-H33 -173°; C4-C5-N7-C8 41° | 4.05 |
| 5 | C1-N2-C3-C4 -174°; N2-C3-C4-C5 72°; C3-C4-C5-O6 54°; C4-C5-O6-H33 -172°; C4-C5-N7-C8 -66° | 5.05 |

NC(=O)c1ccc2cc[nH]c2c1:

| conformer | shape | relative energy (kcal/mol) |
| --- | --- | --- |
| 1 | H13-N1-C2-O3 -10°; N1-C2-C4-C5 17° | 0.00 |
| 2 | H13-N1-C2-O3 -11°; N1-C2-C4-C5 -159° | 0.89 |